# Bonds broken and formed, computed (gas phase, 298.15 K, bond dissociation enthalpies in kJ/mol, from a machine-learned potential, ±3 kJ/mol)

Fc1cccc(-c2ccccc2)n1 + hydrogen peroxide, OO → phenol, Oc1ccccc1 + Oc1cccc(F)n1
Broken: C-C in Fc1cccc(-c2ccccc2)n1 484, O-O in hydrogen peroxide, OO 210
Formed: C-O in phenol, Oc1ccccc1 466, C-O in Oc1cccc(F)n1 485
ΔH = 694 - 951 = -257 kJ/mol